Isomers (calculated, gas phase, 298.15 K):

**C10H16O4 (±0.03 eV)**

isomer                                ΔH relative to the lowest isomer listed (eV)
O=C[C@@H]1CC[C@@H](CCO)C[C@H]1C(=O)O  0.000
O=C(O[C@@H]1CCOC1)[C@@H]1CCCOC1       0.918
COC(=O)[C@@]1(C(C)=O)CCCOCC1          0.773

**C11H9N3O (±0.03 eV)**

isomer                           ΔH relative to the lowest isomer listed (eV)
CC(=O)Nc1cc2cccc(C#N)c2[nH]1     0.000
c1cc(-c2ccnc([C@@H]3CO3)n2)ccn1  2.089
N#CCC[C@@H](N=O)c1ccc(C#N)cc1    3.337
CC(=O)c1nccc(-c2ccncc2)n1        0.971
CC(=O)Nc1cccc2cc(C#N)[nH]c12     0.112
COc1ccc(-c2cc(C#N)[nH]n2)cc1     1.787
N#CCN(C=O)Cc1ccc(C#N)cc1         1.222
N#CCc1cc(Oc2ccccc2)n[nH]1        1.899
N#Cc1ccc(-c2cc(CO)[nH]n2)cc1     1.345
CC#CNC(=O)Nc1ccc(C#N)cc1         1.901
C#CCNC(=O)Nc1ccc(C#N)cc1         2.085
N#Cc1ccc(C[C@@](N)(C#N)C=O)cc1   1.540

**C4H11ClOSi (±0.014 eV)**

isomer                  ΔH relative to the lowest isomer listed (eV)
C[Si](C)(C)[C@@H](O)Cl  0.000
OCCC[C@@H]([SiH3])Cl    1.383

**C9H14F3NO (±0.01 eV)**

isomer                               ΔH relative to the lowest isomer listed (eV)
CC(=O)N[C@@H]1CCC[C@@H](C(F)(F)F)C1  0.118
CC(=O)N[C@@H]1CCC[C@H](C(F)(F)F)C1   0.000